**Proton affinities, computed (isolated molecules, 298.15 K, from a machine-learned potential, ±1.9 kJ/mol)**

O=C(O)C1NC1CF:

| ion formed | atom | proton affinity (kJ/mol) |
| --- | --- | --- |
| O=C(O)C1[NH2+]C1CF | N | 889.2 |
| OC(=[OH+])C1NC1CF | O | 827.4 |

C1CSCC2NCC2C1:

| ion formed | atom | proton affinity (kJ/mol) |
| --- | --- | --- |
| C1CSCC2[NH2+]CC2C1 | N | 968.1 |

C#CCN=CCS:

| ion formed | atom | proton affinity (kJ/mol) |
| --- | --- | --- |
| C#CC[NH+]=CCS | N | 912.3 |